Geometry (calculated, isolated molecules, Å, at the energy minimum)

21
C5H11NO3Si
H -3.0297 3.4338 -1.8475
H -2.2506 2.2378 1.1435
H 3.5750 -1.7910 1.2627
C 3.2414 -2.3575 0.3965
O 1.2172 -1.1681 0.3721
C -0.2049 -1.1262 0.3367
C 1.7450 -2.4140 0.3730
C -2.4781 1.7419 0.1981
H -0.9173 3.8586 -0.8358
O 1.0713 -3.4082 0.3528
H -1.2359 1.9231 -2.2823
H 1.0882 1.0858 0.2632
O -1.9536 0.3963 0.2426
H -3.5535 1.6008 0.1295
H 3.5984 -1.8435 -0.4934
H -0.6231 -1.6026 1.2219
H -0.5815 -1.6563 -0.5367
C -0.6216 0.3157 0.2784
H 3.6391 -3.3647 0.4296
Si -1.8348 2.7891 -1.2515
N 0.1090 1.3491 0.2470

Structure: CC(=O)OCC(=N)OC[SiH3]